A relaxed molecule, calculated positions (nm). Atoms in the order of the SMILES, hydrogens last

## CC#C[C@@H](O)[C@@H](O)CF

atom,x (nm),y (nm),z (nm)
C1,0.3116,-0.0625,0.1041
C2,0.1688,-0.0685,0.0748
C3,0.0505,-0.0748,0.0515
C4,-0.0928,-0.0791,0.0217
O5,-0.1731,-0.0328,0.1295
C6,-0.1273,-0.0021,-0.1068
O7,-0.2667,-0.0039,-0.1255
C8,-0.0725,0.1389,-0.1092
F9,-0.1132,0.2088,0.0049
H10,0.3391,-0.1384,0.1770
H11,0.3385,0.0350,0.1443
H12,0.3698,-0.0794,0.0137
H13,-0.1237,-0.1824,0.0065
H14,-0.1458,0.0575,0.1485
H15,-0.0821,-0.0546,-0.1914
H16,-0.3056,0.0069,-0.0380
H17,-0.1118,0.1922,-0.1955
H18,0.0362,0.1389,-0.1099

Bonds of each atom but hydrogen, with their lengths:
C1: C2 0.1459, H10 0.1088, H11 0.1088, H12 0.1088
C2: C1 0.1459, C3 0.1207
C3: C2 0.1207, C4 0.1464
C4: C3 0.1464, O5 0.1422, C6 0.1537, H13 0.1089
O5: C4 0.1422, H14 0.0962
C6: C4 0.1537, O7 0.1407, C8 0.1513, H15 0.1093
O7: C6 0.1407, H16 0.0964
C8: C6 0.1513, F9 0.1399, H17 0.1088, H18 0.1087
F9: C8 0.1399

Angles: C1–C2–C3 179°, C2–C3–C4 179°, C3–C4–O5 113°, C3–C4–C6 112°, O5–C4–C6 110°, C4–C6–O7 109°, C4–C6–C8 114°, O7–C6–C8 112°, C6–C8–F9 110°

C4 [C@@H]: H13, O5, C6 clockwise seen from C3
C6 [C@@H]: H15, O7, C8 clockwise seen from C4